**Bond dissociation enthalpies (calculated, isolated molecules, 298.15 K, ±2 kJ/mol)**

**NCC1C=CCC1**

bond: radicals formed, bond dissociation enthalpy (kJ/mol)
- C-C: [CH2]N + [CH]1C=CCC1, 280.3
- C-H: NC[C]1C=CCC1 + [H] (hydrogen atom), 349.7
- C-H: NCC1C=C[CH]C1 + [H] (hydrogen atom), 353.4
- C-N: [NH2] (amino radical) + [CH2]C1C=CCC1, 361.1
- C-H: N[CH]C1C=CCC1 + [H] (hydrogen atom), 384.0
- C-H: NCC1[CH]CC=C1 + [H] (hydrogen atom), 407.8
- N-H: [NH]CC1C=CCC1 + [H] (hydrogen atom), 417.9
- C-H: NCC1C=[C]CC1 + [H] (hydrogen atom), 473.7
- C-H: NCC1[C]=CCC1 + [H] (hydrogen atom), 474.6

**NCC1CCC=C1CC(=O)O**

- C-C: [CH2]N + O=C(O)CC1=CCC[CH]1, 295.9
- C-C: [CH2]C1=CCCC1CN + O=[C]O, 333.9
- C-H: NC[C]1CCC=C1CC(=O)O + [H] (hydrogen atom), 349.9
- C-H: NCC1CCC=C1[CH]C(=O)O + [H] (hydrogen atom), 351.1
- C-H: NCC1C[CH]C=C1CC(=O)O + [H] (hydrogen atom), 355.5
- C-N: [NH2] (amino radical) + [CH2]C1CCC=C1CC(=O)O, 367.1
- C-H: N[CH]C1CCC=C1CC(=O)O + [H] (hydrogen atom), 384.8
- C-H: NCC1[CH]CC=C1CC(=O)O + [H] (hydrogen atom), 408.2
- N-H: [NH]CC1CCC=C1CC(=O)O + [H] (hydrogen atom), 423.1
- C-C: NCC1[C]=CCC1 + [CH2]C(=O)O, 429.9
- O-H: NCC1CCC=C1CC([O])=O + [H] (hydrogen atom), 459.6
- C-O: NCC1CCC=C1C[C]=O + [OH] (hydroxyl radical), 460.2
- C-H: NCC1CC[C]=C1CC(=O)O + [H] (hydrogen atom), 478.8

**NCC1CCC=C1c1cccs1**

- C-C: [CH2]N + [CH]1CCC=C1c1cccs1, 290.7
- C-H: NCC1C[CH]C=C1c1cccs1 + [H] (hydrogen atom), 331.6
- C-H: NC[C]1CCC=C1c1cccs1 + [H] (hydrogen atom), 361.7
- C-N: [NH2] (amino radical) + [CH2]C1CCC=C1c1cccs1, 364.3
- C-H: N[CH]C1CCC=C1c1cccs1 + [H] (hydrogen atom), 385.8
- C-H: NCC1[CH]CC=C1c1cccs1 + [H] (hydrogen atom), 409.9
- N-H: [NH]CC1CCC=C1c1cccs1 + [H] (hydrogen atom), 419.9
- C-H: NCC1CC[C]=C1c1cccs1 + [H] (hydrogen atom), 474.4
- C-H: NCC1CCC=C1c1[c]ccs1 + [H] (hydrogen atom), 481.1
- C-H: NCC1CCC=C1c1c[c]cs1 + [H] (hydrogen atom), 482.5
- C-H: NCC1CCC=C1c1cc[c]s1 + [H] (hydrogen atom), 491.2
- C-C: NCC1[C]=CCC1 + [c]1cccs1, 531.5

**Nc1ccc(C2=CCCC2C2CO2)cc1**

- C-H: Nc1ccc(C2=C[CH]CC2C2CO2)cc1 + [H] (hydrogen atom), 334.7
- C-C: Nc1ccc(C2=CCC[CH]2)cc1 + [CH]1CO1, 342.7
- C-H: Nc1ccc(C2=CCC[C]2C2CO2)cc1 + [H] (hydrogen atom), 347.9
- N-H: [NH]c1ccc(C2=CCCC2C2CO2)cc1 + [H] (hydrogen atom), 371.4
- C-H: Nc1ccc(C2=CC[CH]C2C2CO2)cc1 + [H] (hydrogen atom), 407.1
- C-H: Nc1ccc(C2=CCCC2[C]2CO2)cc1 + [H] (hydrogen atom), 426.7
- C-H: Nc1ccc(C2=CCCC2C2[CH]O2)cc1 + [H] (hydrogen atom), 434.1
- C-N: [NH2] (amino radical) + [c]1ccc(C2=CCCC2C2CO2)cc1, 436.9
- C-H: Nc1c[c]c(C2=CCCC2C2CO2)cc1 + [H] (hydrogen atom), 467.1
- C-H: Nc1[c]cc(C2=CCCC2C2CO2)cc1 + [H] (hydrogen atom), 473.4
- C-H: Nc1ccc(C2=[C]CCC2C2CO2)cc1 + [H] (hydrogen atom), 473.9
- C-C: Nc1cc[c]cc1 + [C]1=CCCC1C1CO1, 510.5